Computed conformers (isolated molecules, atoms numbered as in the SMILES, hydrogens last, machine-learned potential, ±0.1 kcal/mol)

O=C(Cc1ccncc1)[C@@H](O)C(F)(F)F:

conformer: shape | energy above the lowest (kcal/mol)
1: O1-C2-C3-C4 116°; C2-C3-C4-C5 114°; O1-C2-C10-O11 -5°; C2-C10-O11-H23 9°; C2-C10-C12-F13 68°; hydrogen bond O11-H···O1 1.97 Å | 0.00
2: O1-C2-C3-C4 114°; C2-C3-C4-C5 -70°; O1-C2-C10-O11 -6°; C2-C10-O11-H23 9°; C2-C10-C12-F13 -51°; hydrogen bond O11-H···O1 1.97 Å | 0.00
3: O1-C2-C3-C4 18°; C2-C3-C4-C5 -71°; O1-C2-C10-O11 -1°; C2-C10-O11-H23 4°; C2-C10-C12-F13 69°; hydrogen bond O11-H···O1 1.96 Å | 0.89
4: O1-C2-C3-C4 -63°; C2-C3-C4-C5 -109°; O1-C2-C10-O11 -5°; C2-C10-O11-H23 9°; C2-C10-C12-F13 -173°; hydrogen bond O11-H···O1 1.97 Å | 1.04

O=C(Cc1ccncc1)[C@@H](O)CCl:

1: O1-C2-C3-C4 124°; C2-C3-C4-C5 -60°; O1-C2-C10-O11 3°; C2-C10-O11-H21 1°; C2-C10-C12-Cl13 -52°; hydrogen bond O11-H···O1 2.00 Å | 0.00
2: O1-C2-C3-C4 99°; C2-C3-C4-C5 108°; O1-C2-C10-O11 167°; C2-C10-O11-H21 172°; C2-C10-C12-Cl13 179° | 0.46
3: O1-C2-C3-C4 114°; C2-C3-C4-C5 -61°; O1-C2-C10-O11 -12°; C2-C10-O11-H21 10°; C2-C10-C12-Cl13 77°; hydrogen bond O11-H···O1 1.96 Å | 0.58
4: O1-C2-C3-C4 -109°; C2-C3-C4-C5 77°; O1-C2-C10-O11 -147°; C2-C10-O11-H21 177°; C2-C10-C12-Cl13 179° | 0.81

O=C(Cc1ccncc1)[C@@H](O)CF:

1: O1-C2-C3-C4 113°; C2-C3-C4-C5 108°; O1-C2-C10-O11 -4°; C2-C10-O11-H21 2°; C2-C10-C12-F13 70°; hydrogen bond O11-H···O1 1.97 Å | 0.00
2: O1-C2-C3-C4 -77°; C2-C3-C4-C5 -118°; O1-C2-C10-O11 2°; C2-C10-O11-H21 -3°; C2-C10-C12-F13 76°; hydrogen bond O11-H···O1 1.98 Å | 0.26
3: O1-C2-C3-C4 124°; C2-C3-C4-C5 -60°; O1-C2-C10-O11 3°; C2-C10-O11-H21 0°; C2-C10-C12-F13 -46°; hydrogen bond O11-H···O1 1.99 Å | 0.52
4: O1-C2-C3-C4 -25°; C2-C3-C4-C5 -115°; O1-C2-C10-O11 -13°; C2-C10-O11-H21 11°; C2-C10-C12-F13 69°; hydrogen bond O11-H···O1 1.99 Å | 0.98
5: O1-C2-C3-C4 2°; C2-C3-C4-C5 80°; O1-C2-C10-O11 -4°; C2-C10-O11-H21 3°; C2-C10-C12-F13 72°; hydrogen bond O11-H···O1 1.97 Å | 1.12

O=C(O)[C@@H](O)C(=O)C[C@H]1CO1:

1: O1-C2-O3-H12 -178°; O1-C2-C4-O5 177°; C2-C4-O5-H14 120°; C2-C4-C6-O7 -117°; C4-C6-C8-C9 84°; hydrogen bond O3-H···O5 1.89 Å; hydrogen bond O5-H···O7 1.95 Å | 0.00
2: O1-C2-O3-H12 -168°; O1-C2-C4-O5 13°; C2-C4-O5-H14 -11°; C2-C4-C6-O7 43°; C4-C6-C8-C9 -60°; hydrogen bond O3-H···O7 1.79 Å; hydrogen bond O5-H···O1 2.00 Å | 1.99
3: O1-C2-O3-H12 -170°; O1-C2-C4-O5 10°; C2-C4-O5-H14 -9°; C2-C4-C6-O7 53°; C4-C6-C8-C9 176°; hydrogen bond O3-H···O7 1.85 Å; hydrogen bond O5-H···O1 2.01 Å | 2.03

O=C(O)[C@@H](O)C(=O)CCCl:

1: O1-C2-O3-H11 -179°; O1-C2-C4-O5 177°; C2-C4-O5-H13 122°; C2-C4-C6-O7 -120°; C4-C6-C8-C9 44°; hydrogen bond O3-H···O5 1.90 Å; hydrogen bond O5-H···O7 1.92 Å | 0.00
2: O1-C2-O3-H11 -179°; O1-C2-C4-O5 176°; C2-C4-O5-H13 124°; C2-C4-C6-O7 -122°; C4-C6-C8-C9 143°; hydrogen bond O3-H···O5 1.90 Å; hydrogen bond O5-H···O7 1.95 Å | 0.56
3: O1-C2-O3-H11 -179°; O1-C2-C4-O5 176°; C2-C4-O5-H13 120°; C2-C4-C6-O7 -117°; C4-C6-C8-C9 -178°; hydrogen bond O3-H···O5 1.90 Å; hydrogen bond O5-H···O7 1.93 Å | 1.03
4: O1-C2-O3-H11 -170°; O1-C2-C4-O5 10°; C2-C4-O5-H13 -9°; C2-C4-C6-O7 52°; C4-C6-C8-C9 -179°; hydrogen bond O3-H···O7 1.85 Å; hydrogen bond O5-H···O1 2.02 Å | 1.86